Molecules relaxed and distorted: calculated positions (Å); atoms in the order of the SMILES, hydrogens last

c1coc(-n2ccnn2)c1

Relaxed:
Positions:
C1 0.949 0.703 -2.412
C2 0.087 1.626 -1.929
O3 -0.382 1.242 -0.700
C4 0.209 0.061 -0.435
N5 -0.137 -0.511 0.785
C6 -0.973 -0.035 1.740
C7 -0.935 -0.994 2.715
N8 -0.095 -1.991 2.319
N9 0.390 -1.700 1.150
C10 1.036 -0.338 -1.428
H11 1.464 0.749 -3.354
H12 -0.293 2.560 -2.296
H13 -1.489 0.899 1.635
H14 -1.449 -1.031 3.657
H15 1.615 -1.241 -1.448

791 meV higher:
Positions:
C1 0.949 0.703 -2.412
C2 0.087 1.626 -1.929
O3 -0.382 1.242 -0.700
C4 0.209 0.061 -0.435
N5 -0.137 -0.511 0.785
C6 -1.035 0.077 1.728
C7 -0.935 -0.994 2.715
N8 -0.095 -1.991 2.319
N9 0.390 -1.700 1.150
C10 1.036 -0.338 -1.428
H11 1.464 0.749 -3.354
H12 -0.293 2.560 -2.296
H13 -1.489 0.899 1.635
H14 -1.449 -1.031 3.657
H15 1.615 -1.241 -1.448

ClCBC[C@H]1CO1

214 meV higher:
Positions:
Cl1 -2.189 1.702 0.600
C2 -1.853 0.543 -0.821
B3 -1.426 -0.514 0.250
C4 0.040 -0.712 0.793
C5 1.013 0.268 0.215
C6 2.322 -0.117 -0.262
O7 1.289 0.161 -1.218
H8 -2.777 0.389 -1.336
H9 -1.031 0.962 -1.425
H10 -2.347 -1.177 0.763
H11 0.328 -1.657 0.424
H12 0.054 -0.742 1.898
H13 0.908 1.309 0.603
H14 2.621 -1.128 -0.255
H15 3.122 0.587 -0.260

Relaxed:
Positions:
Cl1 -2.162 1.739 0.557
C2 -1.851 0.552 -0.798
B3 -1.463 -0.514 0.280
C4 0.019 -0.704 0.763
C5 1.012 0.287 0.233
C6 2.331 -0.107 -0.257
O7 1.277 0.203 -1.177
H8 -2.786 0.441 -1.332
H9 -1.068 0.974 -1.417
H10 -2.331 -1.182 0.744
H11 0.308 -1.711 0.435
H12 0.062 -0.735 1.856
H13 0.896 1.308 0.582
H14 2.608 -1.153 -0.223
H15 3.148 0.603 -0.250